## Computed bond strengths of COc1cccc(C(=O)OCSC)c1 (gas phase, 298.15 K, ±0.6 kcal/mol)

bond	radicals formed	bond dissociation enthalpy (kcal/mol)
C-H	COc1cc[c]c(C(=O)OCSC)c1 + [H]	114.8
C-H	COc1[c]c(C(=O)OCSC)ccc1 + [H]	113.9
C-H	COc1[c]ccc(C(=O)OCSC)c1 + [H]	113.8
C-H	COc1c[c]cc(C(=O)OCSC)c1 + [H]	113.0
C-C	COc1c[c]ccc1 + CSCO[C]=O	107.7
C-O	C[O] + CSCOC(=O)c1c[c]ccc1	102.4
C-H	[CH2]Oc1cccc(C(=O)OCSC)c1 + [H]	98.6
C-O	COc1cccc([C]=O)c1 + CSC[O]	97.5
C-H	[CH2]SCOC(=O)c1cccc(OC)c1 + [H]	95.1
C-H	COc1cccc(C(=O)O[CH]SC)c1 + [H]	94.3
C-O	COc1cccc(C([O])=O)c1 + [CH2]SC	81.0
C-S	COc1cccc(C(=O)OC[S])c1 + [CH3]	73.6
C-S	[CH2]OC(=O)c1cccc(OC)c1 + C[S]	71.8
C-O	[CH3] + CSCOC(=O)c1cccc([O])c1	67.1